# Computed reaction enthalpies from bond strengths (isolated molecules, 298.15 K, bond dissociation enthalpies in kcal/mol, ±0.5 kcal/mol)

COC(=O)CC=NCO + hydrogen chloride, Cl → COC(=O)C(Cl)C=NCO + hydrogen, [H][H]; broken C-H in COC(=O)CC=NCO 86.5, Cl-H in hydrogen chloride, Cl 103.0; formed C-Cl in COC(=O)C(Cl)C=NCO 65.5, H-H in hydrogen, [H][H] 104.1; ΔH 189.5 - 169.6 = 19.9 kcal/mol